Conformers (calculated, gas phase, atoms numbered as in the SMILES, hydrogens last, machine-learned potential, ±0.4 kJ/mol)

CC(=O)OOCC#N

conformer	shape	relative energy (kJ/mol)
1	C1-C2-O4-O5 -173°; C2-O4-O5-C6 -86°; O4-O5-C6-C7 -63°	0.00
2	C1-C2-O4-O5 -177°; C2-O4-O5-C6 -85°; O4-O5-C6-C7 -62°	0.39
3	C1-C2-O4-O5 -2°; C2-O4-O5-C6 123°; O4-O5-C6-C7 -73°	6.98
4	C1-C2-O4-O5 175°; C2-O4-O5-C6 88°; O4-O5-C6-C7 175°	7.38
5	C1-C2-O4-O5 0°; C2-O4-O5-C6 179°; O4-O5-C6-C7 -180°	14.89

OCCCc1cscn1

conformer	shape	relative energy (kJ/mol)
1	H10-O1-C2-C3 80°; O1-C2-C3-C4 -51°; C2-C3-C4-C5 -51°; C3-C4-C5-C6 -101°; hydrogen bond O1-H···N9 2.11 Å	0.00
2	H10-O1-C2-C3 -58°; O1-C2-C3-C4 76°; C2-C3-C4-C5 -79°; C3-C4-C5-C6 -114°; hydrogen bond O1-H···N9 1.93 Å	4.23
3	H10-O1-C2-C3 179°; O1-C2-C3-C4 59°; C2-C3-C4-C5 61°; C3-C4-C5-C6 -115°	8.16
4	H10-O1-C2-C3 -179°; O1-C2-C3-C4 -62°; C2-C3-C4-C5 -177°; C3-C4-C5-C6 -114°	10.72
5	H10-O1-C2-C3 65°; O1-C2-C3-C4 61°; C2-C3-C4-C5 179°; C3-C4-C5-C6 117°	11.96

CC#CC[C@H](F)C(C)=O

conformer	shape	relative energy (kJ/mol)
1	C3-C4-C5-F6 64°; C4-C5-C7-C8 112°	0.00
2	C3-C4-C5-F6 -65°; C4-C5-C7-C8 124°	3.29
3	C3-C4-C5-F6 -176°; C4-C5-C7-C8 87°	6.94
4	C3-C4-C5-F6 -163°; C4-C5-C7-C8 167°	10.35
5	C3-C4-C5-F6 -177°; C4-C5-C7-C8 -103°	11.13

C#CCCC(=O)N(C)C

conformer	shape	relative energy (kJ/mol)
1	C2-C3-C4-C5 -180°; C3-C4-C5-O6 0°; C4-C5-N7-C8 175°	0.00
2	C2-C3-C4-C5 -69°; C3-C4-C5-O6 -70°; C4-C5-N7-C8 -2°	4.99
3	C2-C3-C4-C5 74°; C3-C4-C5-O6 16°; C4-C5-N7-C8 175°	5.20
4	C2-C3-C4-C5 -74°; C3-C4-C5-O6 -13°; C4-C5-N7-C8 175°	5.51
5	C2-C3-C4-C5 179°; C3-C4-C5-O6 -94°; C4-C5-N7-C8 -177°	6.72

C#C[C@H]1CCCC[C@H]1C(=O)OC

conformer	shape	relative energy (kJ/mol)
1	C7-C8-C9-O10 0°; C8-C9-O11-C12 -179°; C2 on C3 axial; C9 on C8 equatorial	0.00
2	C7-C8-C9-O10 178°; C8-C9-O11-C12 179°; C2 on C3 axial; C9 on C8 equatorial	3.02
3	C7-C8-C9-O10 171°; C8-C9-O11-C12 -179°; C2 on C3 axial; C9 on C8 equatorial	3.22
4	C7-C8-C9-O10 63°; C8-C9-O11-C12 -179°; C2 on C3 equatorial; C9 on C8 axial	6.13
5	C7-C8-C9-O10 -96°; C8-C9-O11-C12 179°; C2 on C3 equatorial; C9 on C8 axial	11.26

C#C[C@H]1CCCC[C@@H]1C(=O)OC

conformer	shape	relative energy (kJ/mol)
1	C7-C8-C9-O10 -70°; C8-C9-O11-C12 -179°; C2 on C3 equatorial; C9 on C8 equatorial	0.00
2	C7-C8-C9-O10 -134°; C8-C9-O11-C12 178°; C2 on C3 axial; C9 on C8 axial	1.92
3	C7-C8-C9-O10 102°; C8-C9-O11-C12 179°; C2 on C3 equatorial; C9 on C8 equatorial	2.15